**Tautomeric equilibria (computed, isolated molecules, 298.15 K, ±0.02 eV)**

tautomer A: tautomer B; ΔH (A to B) (eV); ΔG (A to B) (eV)
- O=C(O)c1cc2cccc(S)c2[nH]1: O=C(O)C1C=c2cccc(S)c2=N1; 1.363; 1.373
- O=C(O)c1cc2cccc(S)c2[nH]1: O=C(O)C1=NC2C(=S)C=CC=C2C1; 1.991; 2.008
- O=C(O)c1cc2cccc(S)c2[nH]1: O=C(O)C1=NC2C(S)=CC=CC2=C1; 1.709; 1.720
- O=C(O)c1cc2cccc(S)c2[nH]1: O=C(O)C1=NC2=C(C=CCC2=S)C1; 1.672; 1.669